## Enthalpies of homolysis, calculated (isolated molecules, 298.15 K, ±0.02 eV)

### C=CPCCCO

bond: radicals formed | enthalpy of homolysis (eV)
C-H: [CH]=CPCCCO + hydrogen atom ([H]) | 4.703
O-H: C=CPCCC[O] + hydrogen atom ([H]) | 4.547
C-H: C=[C]PCCCO + hydrogen atom ([H]) | 4.394
C-H: C=CPC[CH]CO + hydrogen atom ([H]) | 4.218
C-H: C=CP[CH]CCO + hydrogen atom ([H]) | 4.160
C-H: C=CPCC[CH]O + hydrogen atom ([H]) | 4.124
C-O: [CH2]CCPC=C + hydroxyl radical ([OH]) | 4.090
C-C: [CH2]PC=C + [CH2]CO | 3.685
C-C: [CH2]CPC=C + [CH2]O | 3.678
C-P: vinyl radical ([CH]=C) + OCCC[PH] | 3.584
P-H: C=C[P]CCCO + hydrogen atom ([H]) | 3.315
C-P: C=C[PH] + [CH2]CCO | 2.913

### C=CPCOC(F)(F)F

C-F: C=CPCO[C](F)F + fluorine atom ([F]) | 5.565
C-H: [CH]=CPCOC(F)(F)F + hydrogen atom ([H]) | 4.757
C-H: C=[C]PCOC(F)(F)F + hydrogen atom ([H]) | 4.512
C-O: C=CPC[O] + F[C](F)F | 4.212
C-H: C=CP[CH]OC(F)(F)F + hydrogen atom ([H]) | 4.180
C-O: [CH2]PC=C + [O]C(F)(F)F | 3.998
C-P: vinyl radical ([CH]=C) + FC(F)(F)OC[PH] | 3.646
P-H: C=C[P]COC(F)(F)F + hydrogen atom ([H]) | 3.386
C-P: C=C[PH] + [CH2]OC(F)(F)F | 2.868